Effects of one substituent, computed (gas phase, 298.15 K, ±2 kJ/mol):

Bond dissociation enthalpy

substituent      molecule                 product                          bond dissociation enthalpy (kJ/mol)
bromo            N#CCC(CBr)N=O            N#CC[C](CBr)N=O + [H]            291.9
difluoromethyl   N#CCC(CC(F)F)N=O         N#CC[C](CC(F)F)N=O + [H]         290.6
methoxymethyl    COCCC(CC#N)N=O           COCC[C](CC#N)N=O + [H]           286.3
4-methoxyphenyl  COc1ccc(CC(CC#N)N=O)cc1  COc1ccc(C[C](CC#N)N=O)cc1 + [H]  285.4
methoxy          COCC(CC#N)N=O            COC[C](CC#N)N=O + [H]            288.4

Deprotonation enthalpy

substituent     molecule                              product                                   deprotonation enthalpy (kJ/mol)
methylsulfonyl  COC(=O)CCC(=O)S(C)(=O)=O              COC(=O)[CH-]CC(=O)S(C)(=O)=O              1484.6
isopropenyl     C=C(C)C(=O)CCC(=O)OC                  C=C(C)C(=O)C[CH-]C(=O)OC                  1513.4
H               COC(=O)CCC=O                          COC(=O)[CH-]CC=O                          1513.6
methyl          COC(=O)CCC(C)=O                       COC(=O)[CH-]CC(C)=O                       1517.1
4-nitrophenyl   COC(=O)CCC(=O)c1ccc([N+](=O)[O-])cc1  COC(=O)[CH-]CC(=O)c1ccc([N+](=O)[O-])cc1  1465.6

Hydrogenation of the C=O bond with [H][H]

substituent     molecule                  product                  reaction enthalpy (kJ/mol)
vinyl           C=CCC(=O)CP(C)C           C=CCC(O)CP(C)C           -57.5
2-furyl         CP(C)CC(=O)Cc1ccco1       CP(C)CC(O)Cc1ccco1       -59.9
cyanomethyl     CP(C)CC(=O)CCC#N          CP(C)CC(O)CCC#N          -50.4
H               CC(=O)CP(C)C              CC(O)CP(C)C              -55.3
4-chlorophenyl  CP(C)CC(=O)Cc1ccc(Cl)cc1  CP(C)CC(O)Cc1ccc(Cl)cc1  -59.5